Calculated reaction enthalpies from bond strengths (gas phase, 298.15 K, bond dissociation enthalpies in kcal/mol, from a machine-learned potential, ±0.6 kcal/mol)

CC(C)(C)N1CCN(CN)CC1 + C → CN + CN1CCN(C(C)(C)C)CC1; broken N-C in CC(C)(C)N1CCN(CN)CC1 80.7, C-H in C 104.7; formed N-C in CN 84.2, C-H in CN1CCN(C(C)(C)C)CC1 92.9; ΔH 185.4 - 177.1 = 8.3 kcal/mol

CC(C)(C)N1CCN(S(C)(=O)=O)CC1 + CCl → CC + CC(C)(Cl)N1CCN(S(C)(=O)=O)CC1; broken C-C in CC(C)(C)N1CCN(S(C)(=O)=O)CC1 83.1, C-Cl in CCl 83.6; formed C-C in CC 90.0, C-Cl in CC(C)(Cl)N1CCN(S(C)(=O)=O)CC1 84.7; ΔH 166.7 - 174.7 = -8.0 kcal/mol

CC(C)N1CCN(C#N)CC1 + OO → CC(C)O + N#CN1CCN(O)CC1; broken C-N in CC(C)N1CCN(C#N)CC1 79.3, O-O in OO 50.1; formed C-O in CC(C)O 95.4, N-O in N#CN1CCN(O)CC1 63.1; ΔH 129.4 - 158.5 = -29.1 kcal/mol

CC(C)N1CCN(C(=O)O)CC1 + O → O=C(O)N1CCN(O)CC1 + CCC; broken N-C in CC(C)N1CCN(C(=O)O)CC1 79.2, O-H in O 118.6; formed N-O in O=C(O)N1CCN(O)CC1 63.4, C-H in CCC 98.4; ΔH 197.8 - 161.8 = 36.0 kcal/mol